# Electron affinities of radicals, calculated (isolated molecules, 298.15 K, from a machine-learned potential, ±2 kJ/mol)

radical: anion; electron affinity (kJ/mol)
O=C(O)C(=O)[CH]C(F)(F)F: O=C(O)C(=O)[CH-]C(F)(F)F; 359.9